Enthalpies of isomers, computed (isolated molecules, 298.15 K)

C12H17NO (±3 kJ/mol)

isomer	ΔH relative to the lowest isomer listed (kJ/mol)
CC(=O)C[C@H](N)CCc1ccccc1	0
Nc1ccc(C[C@H](O)C2CCC2)cc1	69
C=CCC[C@H](N)c1ccc(OC)cc1	111

C8H18O (±1.7 kJ/mol)

isomer	ΔH relative to the lowest isomer listed (kJ/mol)
CC(C)CC(C)(C)CO	0
CC(C)COCC(C)C	21
COC[C@H](C)CC(C)C	38
CCCCCCCOC	52

C11H15NO (±1 kJ/mol)

isomer	ΔH relative to the lowest isomer listed (kJ/mol)
C/N=C(/CCCO)c1ccccc1	0
C/N=C(\CCCO)c1ccccc1	7

C7H5F3O (±2 kJ/mol)

isomer	ΔH relative to the lowest isomer listed (kJ/mol)
FC(F)(F)Oc1ccccc1	0
O=C1C=CC=C[C@H]1C(F)(F)F	72
FC(F)(F)/C=C/c1ccco1	90
C=Cc1ccc(C(F)(F)F)o1	103
C#C/C=C/C(=O)CC(F)(F)F	212
C#C[C@H](C=O)/C=C/C(F)(F)F	254
C#C/C=C\C=C/OC(F)(F)F	256
C#C[C@H]1C=C(OC(F)(F)F)C1	308
CC#CC#CCOC(F)(F)F	313
CC#CC=C=COC(F)(F)F	332
C#CCC=C=COC(F)(F)F	353
C#CCC#CCOC(F)(F)F	354

C11H12FNO (±1 kJ/mol)

isomer	ΔH relative to the lowest isomer listed (kJ/mol)
C=CO[C@H](/C=C/CF)c1ccncc1	0
C=CO[C@H](/C=C\CF)c1ccncc1	8

C5H8N2O4 (±0.9 kJ/mol)

isomer	ΔH relative to the lowest isomer listed (kJ/mol)
C/N=C(/COC(C)=O)[N+](=O)[O-]	0
C/N=C(\COC(C)=O)[N+](=O)[O-]	6

C14H22N6O3 (±1.4 kJ/mol)

isomer	ΔH relative to the lowest isomer listed (kJ/mol)
CCC[C@]1(C#N)CCCCO[C@@H]1/N=N/[C@](C)(CO)c1nnon1	0
CCC[C@]1(C#N)CCCCO[C@H]1/N=N/[C@](C)(CO)c1nnon1	4

C18H33N3S (±1.3 kJ/mol)

isomer	ΔH relative to the lowest isomer listed (kJ/mol)
C1CNCCCN(CC[C@]23CCC[C@H]2[C@@H]2CSCC[C@@H]2N3)C1	0
C1CNCCCN(CC[C@]23CCC[C@H]2[C@H]2CSCC[C@@H]2N3)C1	7
C1CNCCCN(CC[C@]23CCC[C@H]2[C@H]2CSCC[C@H]2N3)C1	17